Geometry, calculated (isolated molecules, Å, at the energy minimum):

19
C5H8F3NO2
H -0.753 -2.216 1.905
O -1.749 0.552 -0.584
H 0.556 -0.240 1.257
H 0.123 2.008 -1.505
H 0.592 -1.431 -0.023
F 2.274 3.038 -0.912
H -2.521 -2.975 0.652
N -1.932 -2.292 0.196
C 2.205 1.915 -0.193
O 1.776 0.871 -0.913
H -2.544 -1.672 -0.318
H 0.392 0.467 -2.329
C -0.067 -0.752 0.521
C 0.421 0.971 -1.365
F 3.409 1.639 0.267
H -1.817 -0.821 1.753
C -1.191 -1.520 1.190
F 1.402 2.180 0.848
C -0.577 0.279 -0.449

Structure: NCCC(=O)COC(F)(F)F

22
C8H11NOS
C 0.526 -1.717 2.963
H 0.638 3.270 -3.005
H 0.791 -1.718 -1.111
N 0.596 2.347 -2.596
H 0.030 1.779 -3.213
O -1.274 0.083 -2.190
S -1.659 -1.567 1.654
C 0.887 -1.673 1.587
C -0.192 -1.590 0.752
C -0.825 -1.665 3.147
H -0.257 1.144 0.462
C -0.047 2.405 -1.285
H 1.904 -1.702 1.225
H -1.373 -1.696 4.072
H -0.915 -2.153 -1.200
H -1.116 2.631 -1.337
C 0.145 1.092 -0.553
C -0.527 -0.069 -1.248
H 1.234 -1.792 3.773
H 1.208 0.861 -0.451
H 0.429 3.196 -0.707
C -0.205 -1.468 -0.738

Structure: NCCC(=O)Cc1cccs1

32
C13H17NO
H 0.465 -0.464 -1.551
C 3.040 -1.108 -1.338
N -4.207 -1.565 0.103
H 1.008 0.919 -2.523
C 0.180 1.646 1.890
C 1.208 1.674 0.775
H -4.887 -1.081 -0.459
H 2.847 0.418 1.216
O 1.363 2.657 0.084
H -0.831 -0.635 3.025
C -2.791 0.394 -0.125
H 1.370 -0.454 0.845
C -1.378 -0.339 2.138
C -1.000 0.812 1.453
H 2.633 -1.929 -0.747
C 1.336 0.041 -1.972
H -0.114 2.672 2.102
H -4.652 -2.120 0.815
C -3.170 -0.756 0.573
H 0.623 1.208 2.786
H 1.842 -1.854 -3.110
H -1.442 2.049 -0.243
H 3.076 1.067 -1.181
H 4.125 -1.193 -1.367
C 2.427 0.240 -0.896
C -1.724 1.163 0.312
H -3.336 0.682 -1.015
H -2.723 -2.006 2.260
C 1.985 0.397 0.540
C -2.448 -1.114 1.711
H 2.894 -0.463 -3.425
C 2.281 -0.960 -2.675

Structure: Nc1ccc(CC(=O)CC2CCC2)cc1

35
C16H17NO
C -1.649 -1.207 -1.628
H 1.678 -1.504 -1.101
C -1.637 -0.136 -2.517
H -0.801 2.760 -0.701
O -2.347 -1.662 1.633
H 1.169 4.038 -1.225
H 0.258 -3.623 -0.461
C 0.761 -0.049 -2.377
H 0.854 -1.920 1.294
H 3.025 1.949 1.038
H 1.701 0.410 -2.653
C -0.459 -1.719 -1.115
C -1.168 -1.510 1.870
H -0.421 1.280 -3.582
H 2.656 3.723 -0.563
C -0.013 0.653 1.846
C 0.745 -1.123 -1.498
H -2.570 0.246 -2.910
C -0.778 1.347 0.907
C 1.184 2.477 0.067
H -2.588 -1.648 -1.322
C -0.465 -2.870 -0.143
C 1.955 1.787 1.001
C -0.669 -0.372 2.739
H -0.042 -3.289 1.939
C -0.432 0.445 -2.895
H 0.057 -0.752 3.459
H -1.448 -3.337 -0.132
H -1.844 1.164 0.850
H -1.521 0.046 3.273
C -0.114 -2.422 1.275
C 1.358 0.887 1.876
N 1.784 3.324 -0.871
C -0.193 2.248 0.033
H 1.975 0.360 2.594

Structure: Nc1ccc(CC(=O)CCc2ccccc2)cc1